Computed enthalpies of isomers (gas phase, 298.15 K, ±0.3 kcal/mol):

C6H11BN2O2:

{"isomer": "CN(C)c1cc[nH]c1B(O)O", "enthalpy_above_the_lowest_of_these_kcal_per_mol": 0.0}
{"isomer": "N#C[C@](N)(CC1CC1)B(O)O", "enthalpy_above_the_lowest_of_these_kcal_per_mol": 19.9}

C13H19NOSi:

{"isomer": "Cc1ccc(CC(=O)/N=C/[Si](C)(C)C)cc1", "enthalpy_above_the_lowest_of_these_kcal_per_mol": 0.0}
{"isomer": "Cc1ccc(CC(=O)/N=C\\[Si](C)(C)C)cc1", "enthalpy_above_the_lowest_of_these_kcal_per_mol": 0.1}

C15H14O3:

{"isomer": "C=CO[C@H](/C=C/c1ccco1)Oc1ccccc1", "enthalpy_above_the_lowest_of_these_kcal_per_mol": 0.0}
{"isomer": "C=CO[C@H](/C=C\\c1ccco1)Oc1ccccc1", "enthalpy_above_the_lowest_of_these_kcal_per_mol": 1.7}

C17H28N2O4S:

{"isomer": "NC(=O)[C@H]1CSC[C@H]2C[C@H](NC(=O)[C@H]3CCCCO3)CCC[C@H]2O1", "enthalpy_above_the_lowest_of_these_kcal_per_mol": 0.0}
{"isomer": "NC(=O)[C@H]1CSC[C@H]2C[C@@H](NC(=O)[C@@H]3CCCCO3)CCC[C@@H]2O1", "enthalpy_above_the_lowest_of_these_kcal_per_mol": 5.6}
{"isomer": "NC(=O)[C@H]1CSC[C@H]2C[C@H](NC(=O)[C@H]3CCCCO3)CCC[C@@H]2O1", "enthalpy_above_the_lowest_of_these_kcal_per_mol": 7.5}